Calculated isomers of C8H16F2O2 (gas phase, 298.15 K, from a machine-learned potential, ±0.9 kJ/mol):

| isomer | relative enthalpy (kJ/mol) |
| --- | --- |
| CC(C)(C)[C@H](O)[C@@H](O)CC(F)F | 0 |
| CC(C)(C)[C@H](O)[C@H](O)CC(F)F | 8 |